# Calculated reaction thermochemistry (isolated molecules, 298.15 K, ±0.6 kcal/mol)

reaction	heat of reaction (kcal/mol)
O=C=NCCCO = C=CCN=C=O + water, O	11.3
O=C=NCCCO + methane, C = 1-propanol, CCCO + CN=C=O	5.8
O=C=NCCCO + chlorine, ClCl = O=C=NCCC(O)Cl + hydrogen chloride, Cl	-33.8
O=C=NCCCO + methane, C = CCN=C=O + ethanol, CCO	3.8
CCC1(C)OCCO1 + chlorine, ClCl = CC1(CCCl)OCCO1 + hydrogen chloride, Cl	-28.3
CCC1(C)OCCO1 + chlorine, ClCl = CCC1(CCl)OCCO1 + hydrogen chloride, Cl	-26.8
CCC1(C)OCCO1 + methane, C = ethane, CC + CC1(C)OCCO1	2.8
NNC1CCCCN1 + chlorine, ClCl = NNC1CCC(Cl)CN1 + hydrogen chloride, Cl	-32.1
NNC1CCCCN1 + chlorine, ClCl = NNC1NCCCC1Cl + hydrogen chloride, Cl	-32.3
Cc1ccnc(C)c1C + nitric acid, O[N+](=O)[O-] = Cc1ncc([N+](=O)[O-])c(C)c1C + water, O	-26.8
Cc1ccnc(C)c1C + chlorine, ClCl = Cc1nccc(CCl)c1C + hydrogen chloride, Cl	-26.6
Cc1ccnc(C)c1C + chlorine, ClCl = Cc1cc(Cl)nc(C)c1C + hydrogen chloride, Cl	-31.4
Cc1ccnc(C)c1C + nitric acid, O[N+](=O)[O-] = Cc1cc([N+](=O)[O-])nc(C)c1C + water, O	-30.4